Acidities, computed (gas phase, 298.15 K, from a machine-learned potential, ±0.6 kcal/mol)

**N#Cc1cccc(OCS)c1**

| ion formed | atom | deprotonation enthalpy (kcal/mol) |
| --- | --- | --- |
| N#Cc1cccc(OC[S-])c1 | S | 334.3 |

**N#Cc1cccc(OC[N+](=O)[O-])c1**

| ion formed | atom | deprotonation enthalpy (kcal/mol) |
| --- | --- | --- |
| N#Cc1cccc(O[CH-][N+](=O)[O-])c1 | C | 341.0 |

**NC(=O)COc1cccc(Br)c1**

| ion formed | atom | deprotonation enthalpy (kcal/mol) |
| --- | --- | --- |
| [NH-]C(=O)COc1cccc(Br)c1 | N | 351.1 |
| NC(=O)[CH-]Oc1cccc(Br)c1 | C | 364.8 |

**NC(=O)COc1cccc(C(N)=O)c1**

| ion formed | atom | deprotonation enthalpy (kcal/mol) |
| --- | --- | --- |
| [NH-]C(=O)COc1cccc(C(N)=O)c1 | N | 345.0 |
| [NH-]C(=O)c1cccc(OCC(N)=O)c1 | N | 349.8 |
| NC(=O)[CH-]Oc1cccc(C(N)=O)c1 | C | 363.4 |